Computed deprotonation enthalpies (isolated molecules, 298.15 K, from a machine-learned potential, ±0.6 kcal/mol)

**O=C(C1CCOCC1)C1CCCSC1O**

ion formed,atom,deprotonation enthalpy (kcal/mol)
O=C([C-]1CCOCC1)C1CCCSC1O,C,345.2
O=C(C1CCOCC1)C1CCCSC1[O-],O,349.4
O=C([C-]1CCCSC1O)C1CCOCC1,C,354.0

**C#Cc1cccc(NC(=O)CCl)c1**

ion formed,atom,deprotonation enthalpy (kcal/mol)
C#Cc1cccc([N-]C(=O)CCl)c1,N,340.6
C#Cc1cccc(NC(=O)[CH-]Cl)c1,C,356.0
[C-]#Cc1cccc(NC(=O)CCl)c1,C,366.9

**NC(=O)c1c[nH]c2cc(C=O)ccc12**

ion formed,atom,deprotonation enthalpy (kcal/mol)
NC(=O)c1c[n-]c2cc(C=O)ccc12,N,328.4
[NH-]C(=O)c1c[nH]c2cc(C=O)ccc12,N,349.6

**C#Cc1cc(SC)oc1C**

ion formed,atom,deprotonation enthalpy (kcal/mol)
[C-]#Cc1cc(SC)oc1C,C,370.7

**O=C(C=CCO)CO**

ion formed,atom,deprotonation enthalpy (kcal/mol)
O=C(C=CCO)[CH-]O,C,343.9
O=C(C=CC[O-])CO,O,351.9
O=C(C=CCO)C[O-],O,365.4